# Electron affinities of radicals (computed, gas phase, 298.15 K, machine-learned potential, ±2 kJ/mol)

radical: anion, electron affinity (kJ/mol)
COC(=O)C1=N[N]C(C2CC2)=C1: COC(=O)c1cc(C2CC2)[n-]n1, 310.3
COC(=O)C1=CC(F)=N[N]1: COC(=O)c1cc(F)n[n-]1, 349.6
COC(=O)C1=CC(N(C)C)=N[N]1: COC(=O)c1cc(N(C)C)n[n-]1, 248.3